Distorted molecules, computed positions (Å), relaxed positions (Å), forces (eV/Å, ±0.009) and work on the way back, half of force times distance (eV). Atoms in the order of the SMILES, hydrogens last

# OB(O)/C=C\C=C\[SiH3]

17
positions, relaxed positions, forces, work
O -3.05 1.60 1.58 -3.02 1.70 1.54 3.64 2.91 -7.83 0.36
B -1.69 1.27 1.31 -1.72 1.34 1.31 -3.50 1.40 -2.24 0.10
O -1.10 0.52 2.22 -1.09 0.61 2.28 0.41 -0.68 1.42 0.01
C -1.19 1.75 -0.12 -1.05 1.84 -0.01 0.22 2.45 2.76 0.28
C -0.20 1.11 -0.73 -0.14 1.19 -0.75 1.95 3.03 -2.97 0.21
C 0.40 -0.14 -0.31 0.36 -0.16 -0.50 5.24 3.87 -9.31 0.74
C 1.40 -0.65 -1.18 1.34 -0.73 -1.23 -1.27 -1.11 1.79 0.04
Si 1.95 -2.47 -0.95 1.94 -2.46 -0.91 0.85 2.22 0.82 0.02
H -3.19 1.26 2.35 -3.33 1.38 2.39 -2.14 -3.34 8.16 0.11
H -0.16 0.42 2.14 -0.16 0.48 2.10 0.75 -0.15 -0.13 0.00
H -1.26 2.90 -0.24 -1.36 2.81 -0.37 -0.50 -2.23 -0.59 0.16
H 0.28 1.80 -1.70 0.26 1.66 -1.65 -0.94 -2.64 2.69 0.26
H -0.06 -0.67 0.31 -0.11 -0.72 0.30 -3.40 -4.58 5.45 0.17
H 1.83 -0.12 -2.04 1.77 -0.15 -2.03 -0.61 0.23 0.71 0.02
H 1.71 -3.26 -2.08 1.70 -3.32 -2.08 -0.38 -0.85 -1.33 0.03
H 3.39 -2.43 -0.69 3.39 -2.46 -0.64 0.25 -0.18 -0.06 0.00
H 1.33 -3.01 0.22 1.22 -3.00 0.26 -0.56 -0.35 0.65 0.04

Sum of the work: 2.56 eV. Energy above the relaxed shape: 2.61 eV

# CP(C)c1ccc(-c2ccc(C#N)cc2)cc1

31
positions, relaxed positions, forces, work
C 2.27 -3.31 2.47 2.26 -3.30 2.47 -0.98 0.19 -0.28 0.01
P 0.58 -2.71 2.97 0.61 -2.68 3.02 0.82 0.48 0.86 0.04
C 1.14 -1.53 4.32 1.17 -1.53 4.34 0.48 -0.05 0.37 0.01
C 0.23 -1.49 1.67 0.25 -1.50 1.66 0.51 -0.54 0.16 0.01
C 1.10 -0.49 1.29 1.11 -0.47 1.28 0.47 0.96 -0.35 0.01
C 0.77 0.37 0.24 0.78 0.38 0.24 0.09 0.31 -0.04 0.00
C -0.43 0.25 -0.46 -0.42 0.23 -0.46 0.11 -1.87 0.59 0.02
C -0.77 1.12 -1.58 -0.77 1.14 -1.57 0.65 0.80 -0.70 0.00
C -2.07 1.54 -1.76 -2.09 1.55 -1.77 -0.90 0.10 -0.07 0.01
C -2.42 2.40 -2.81 -2.42 2.40 -2.81 0.14 -0.63 1.08 0.00
C -1.42 2.83 -3.64 -1.43 2.85 -3.69 -0.54 1.59 -1.93 0.07
C -1.78 3.74 -4.75 -1.77 3.72 -4.77 0.20 -0.18 -0.33 0.01
N -2.03 4.38 -5.70 -2.05 4.43 -5.65 0.25 -0.65 1.18 0.01
C -0.09 2.44 -3.48 -0.10 2.44 -3.51 -1.06 0.67 -0.55 0.01
C 0.22 1.61 -2.48 0.22 1.59 -2.46 0.83 -1.82 1.85 0.04
C -1.27 -0.85 -0.12 -1.28 -0.80 -0.09 1.76 2.23 0.23 0.05
C -0.94 -1.66 0.95 -0.95 -1.66 0.96 -1.09 -0.66 -0.02 0.01
H 2.14 -3.99 1.63 2.13 -3.93 1.59 0.16 0.22 -0.22 0.01
H 2.96 -2.49 2.25 2.95 -2.49 2.24 0.00 -0.16 -0.06 0.00
H 2.64 -3.92 3.27 2.68 -3.91 3.27 0.34 -0.17 0.57 0.01
H 0.30 -0.94 4.72 0.33 -0.93 4.67 0.17 -0.09 -0.33 0.01
H 1.54 -2.09 5.20 1.53 -2.11 5.18 -0.23 0.06 -0.61 0.01
H 1.96 -0.84 4.00 1.97 -0.86 4.01 -0.73 -0.48 0.08 0.00
H 2.05 -0.32 1.79 2.04 -0.32 1.81 -0.21 -0.19 -0.01 0.00
H 1.45 1.18 -0.03 1.45 1.19 -0.02 -0.09 -0.16 0.12 0.00
H -2.84 1.21 -1.06 -2.85 1.23 -1.08 0.12 0.11 -0.17 0.00
H -3.44 2.73 -2.93 -3.44 2.73 -2.95 -0.09 0.06 -0.15 0.00
H 0.64 2.80 -4.16 0.66 2.78 -4.19 0.63 0.24 -0.53 0.01
H 1.25 1.23 -2.36 1.24 1.26 -2.34 -0.51 0.27 -0.01 0.01
H -2.16 -0.92 -0.65 -2.20 -0.96 -0.63 -1.42 -0.60 -0.71 0.03
H -1.62 -2.44 1.23 -1.62 -2.46 1.24 0.11 -0.04 -0.03 0.00

Sum of the work: 0.40 eV. Energy above the relaxed shape: 0.40 eV

# COC(Cc1ccc([N+](=O)[O-])cc1)(OC)B(O)O

32
positions, relaxed positions, forces, work
C -2.92 2.60 -0.22 -2.93 2.58 -0.20 0.83 -2.02 -0.25 0.01
O -2.03 1.98 0.80 -2.02 2.00 0.72 -0.81 0.88 -1.82 0.08
C -1.14 1.10 0.22 -1.19 1.02 0.16 -2.13 -1.66 -2.44 0.19
C -0.16 0.73 1.21 -0.17 0.69 1.25 1.96 -0.49 2.34 0.05
C 0.91 -0.22 0.79 0.90 -0.27 0.80 -1.67 -1.38 -0.05 0.04
C 0.56 -1.60 0.83 0.66 -1.64 0.75 8.36 0.77 -3.01 0.52
C 1.63 -2.50 0.37 1.64 -2.52 0.29 0.28 3.37 -0.44 -0.01
C 2.89 -2.01 -0.16 2.85 -2.00 -0.12 -3.65 2.05 2.34 0.13
N 3.88 -2.90 -0.59 3.89 -2.92 -0.61 3.26 -0.42 -1.76 0.04
O 5.00 -2.44 -0.99 4.95 -2.44 -0.96 -1.91 -0.19 0.88 0.06
O 3.63 -4.09 -0.64 3.62 -4.11 -0.63 -0.48 -0.64 0.27 0.01
C 3.14 -0.63 -0.10 3.12 -0.64 -0.09 -1.40 -1.43 0.29 0.02
C 2.15 0.23 0.34 2.14 0.22 0.37 0.10 0.40 0.32 0.00
O -1.88 -0.17 -0.18 -1.94 -0.13 -0.24 0.69 0.93 -1.63 0.05
C -2.81 -0.71 0.70 -2.81 -0.67 0.75 0.30 1.16 1.87 0.07
B -0.48 1.47 -1.20 -0.46 1.49 -1.20 0.48 0.85 -0.08 0.01
O -0.61 0.78 -2.37 -0.62 0.81 -2.35 -0.97 -0.48 1.27 0.01
O 0.30 2.58 -1.13 0.32 2.60 -1.15 0.89 0.50 -1.54 0.03
H -3.54 1.83 -0.80 -3.54 1.82 -0.69 0.88 0.74 1.01 0.05
H -3.53 3.18 0.40 -3.57 3.25 0.37 -1.11 1.08 0.44 0.05
H -2.36 3.19 -0.96 -2.40 3.16 -0.96 0.01 -0.10 0.49 0.00
H 0.38 1.60 1.54 0.28 1.64 1.55 -0.09 0.89 0.22 0.02
H -0.68 0.34 2.08 -0.70 0.30 2.12 0.01 0.03 0.07 0.00
H -0.29 -2.01 1.09 -0.29 -2.04 1.08 -4.18 -1.52 1.41 0.02
H 1.50 -3.51 0.29 1.47 -3.59 0.26 -0.55 -2.22 0.10 0.10
H 4.09 -0.32 -0.38 4.08 -0.28 -0.42 1.64 0.88 -0.59 0.02
H 2.33 1.31 0.41 2.33 1.28 0.40 0.06 -0.58 -0.20 0.01
H -2.23 -1.12 1.53 -2.27 -1.12 1.57 -0.51 -0.34 0.44 0.02
H -3.48 0.07 1.09 -3.47 0.10 1.15 0.14 -0.32 -0.06 -0.01
H -3.40 -1.47 0.25 -3.40 -1.43 0.25 -0.18 -0.55 -0.69 -0.01
H -1.25 0.09 -2.10 -1.20 0.05 -2.19 0.45 0.12 -0.56 0.03
H 0.74 2.78 -2.00 0.72 2.79 -2.00 -0.69 -0.32 1.37 0.01

Sum of the work: 1.63 eV. Energy above the relaxed shape: 1.63 eV

# C=C[C@H]([SiH3])C[C@H](C=C)c1ccc(N)cc1

34
positions, relaxed positions, forces, work
C -3.10 -2.53 -0.15 -3.08 -2.68 -0.14 2.24 -7.30 0.62 0.57
C -2.11 -2.27 -0.94 -2.10 -2.17 -0.90 1.74 5.01 -2.75 0.20
C -2.07 -0.71 -1.50 -2.03 -0.76 -1.38 -0.62 -1.25 8.46 0.53
Si -2.45 -0.77 -3.10 -2.44 -0.70 -3.22 -0.05 2.39 -8.60 0.60
C -0.77 -0.18 -1.06 -0.66 -0.13 -1.11 2.23 4.10 -4.08 0.33
C -0.45 -0.05 0.40 -0.35 0.02 0.39 3.63 -1.77 -1.39 0.13
C -1.29 0.88 1.06 -1.30 0.99 1.04 2.21 6.15 -4.71 0.37
C -2.13 0.61 1.93 -2.21 0.66 1.95 -6.02 1.67 5.03 0.33
C 1.11 0.43 0.54 1.09 0.43 0.62 -3.32 -1.10 0.45 0.05
C 1.56 1.61 -0.02 1.62 1.58 0.05 9.08 -8.69 7.69 0.67
C 2.93 1.87 0.29 2.93 1.96 0.28 -0.53 3.78 -3.19 0.19
C 3.81 1.13 1.01 3.76 1.19 1.09 -0.46 -2.20 3.21 0.07
N 5.11 1.59 1.25 5.11 1.54 1.27 -0.07 -7.04 3.41 0.21
C 3.24 -0.07 1.72 3.24 0.03 1.67 -1.58 4.09 -3.80 0.30
C 1.86 -0.32 1.43 1.92 -0.34 1.43 3.49 -1.73 1.01 0.12
H -2.97 -3.65 0.09 -3.08 -3.72 0.15 -0.83 1.47 0.40 0.01
H -3.91 -2.12 0.25 -3.90 -2.06 0.20 -2.59 2.34 0.87 0.04
H -1.20 -2.85 -1.28 -1.29 -2.82 -1.21 -1.48 0.15 0.65 0.09
H -2.84 -0.06 -0.89 -2.80 -0.17 -0.87 0.79 -1.56 -1.21 0.09
H -1.56 -1.60 -4.04 -1.47 -1.54 -3.97 -0.28 0.26 0.94 0.03
H -3.77 -1.16 -3.45 -3.80 -1.20 -3.46 -1.07 -0.44 0.14 0.02
H -2.32 0.76 -3.85 -2.33 0.69 -3.71 -0.14 -1.98 1.17 0.15
H -0.69 0.99 -1.61 -0.60 0.85 -1.58 -0.06 -2.95 1.53 0.23
H -0.01 -0.73 -1.68 0.12 -0.74 -1.57 0.02 0.38 1.04 0.06
H -0.55 -1.11 0.74 -0.50 -0.96 0.86 0.21 1.10 0.57 0.12
H -1.30 2.08 0.62 -1.20 2.02 0.72 0.47 -3.46 1.20 0.19
H -2.25 -0.40 2.21 -2.32 -0.36 2.28 -0.37 -0.82 0.81 0.02
H -2.85 1.47 2.37 -2.86 1.41 2.38 1.78 -2.51 -0.92 0.06
H 1.05 2.17 -0.48 1.00 2.21 -0.58 -6.82 7.71 -6.56 0.65
H 3.42 2.82 -0.19 3.32 2.86 -0.18 -1.11 -1.64 0.89 0.03
H 5.40 2.45 1.10 5.29 2.52 1.17 0.98 4.94 -1.13 0.08
H 5.58 1.18 2.14 5.51 1.19 2.13 -1.36 1.07 -2.50 0.07
H 3.87 -0.62 2.33 3.87 -0.58 2.30 0.80 -1.28 1.19 -0.04
H 1.62 -1.33 1.85 1.54 -1.24 1.90 -0.90 1.09 -0.44 0.07

Sum of the work: 6.64 eV. Energy above the relaxed shape: 6.73 eV